Computed conformers (isolated molecules, atoms numbered as in the SMILES, hydrogens last, ±0.1 kcal/mol):

COc1ccc(SC)cn1:

conformer: shape | energy above the lowest (kcal/mol)
- 1: C1-O2-C3-C4 -179°; C5-C6-S7-C8 -83° | 0.00
- 2: C1-O2-C3-C4 -1°; C5-C6-S7-C8 -89° | 4.17
- 3: C1-O2-C3-C4 -1°; C5-C6-S7-C8 -137° | 4.76

19
COc1ccc(SC)cn1 conformer 1, 0.00 kcal/mol
C -2.68 1.88 1.58
O -2.26 0.51 1.59
C -1.32 0.18 0.70
C -0.91 -1.17 0.69
C 0.06 -1.54 -0.21
C 0.61 -0.58 -1.07
S 1.85 -1.00 -2.25
C 3.32 -0.95 -1.20
C 0.13 0.72 -0.97
N -0.82 1.10 -0.11
H -1.84 2.54 1.79
H -3.42 1.95 2.37
H -3.11 2.14 0.62
H -1.37 -1.87 1.37
H 0.39 -2.57 -0.27
H 4.16 -1.21 -1.83
H 3.23 -1.67 -0.39
H 3.46 0.05 -0.80
H 0.52 1.48 -1.63

19
COc1ccc(SC)cn1 conformer 2, 4.17 kcal/mol
C -3.44 0.52 -0.95
O -2.23 1.17 -1.29
C -1.08 0.58 -0.89
C -1.04 -0.61 -0.16
C 0.20 -1.11 0.19
C 1.35 -0.42 -0.19
S 2.97 -1.01 0.22
C 3.20 -0.21 1.82
C 1.18 0.75 -0.92
N -0.00 1.25 -1.27
H -3.50 -0.47 -1.39
H -4.23 1.14 -1.37
H -3.57 0.45 0.13
H -1.94 -1.13 0.13
H 0.29 -2.03 0.75
H 4.18 -0.51 2.18
H 2.44 -0.54 2.53
H 3.16 0.87 1.72
H 2.05 1.31 -1.25

19
COc1ccc(SC)cn1 conformer 3, 4.76 kcal/mol
C -1.54 2.83 -1.79
O -0.59 1.81 -2.05
C -0.42 0.87 -1.09
C -1.10 0.88 0.13
C -0.82 -0.14 1.04
C 0.10 -1.13 0.70
S 0.40 -2.46 1.82
C 2.19 -2.60 1.73
C 0.70 -1.04 -0.55
N 0.46 -0.06 -1.42
H -2.54 2.41 -1.64
H -1.54 3.46 -2.67
H -1.26 3.42 -0.91
H -1.81 1.65 0.39
H -1.31 -0.15 2.00
H 2.48 -3.30 2.52
H 2.66 -1.64 1.90
H 2.52 -3.01 0.77
H 1.41 -1.79 -0.88

COc1ccc([N+](=O)[O-])cn1:

- 1: C1-O2-C3-C4 -180°; C5-C6-N7-O8 1° | 0.00
- 2: C1-O2-C3-C4 0°; C5-C6-N7-O8 -179° | 4.30

17
COc1ccc([N+](=O)[O-])cn1 conformer 1, 0.00 kcal/mol
C -2.64 1.74 -0.11
O -2.30 0.35 -0.14
C -1.00 0.05 -0.06
C -0.68 -1.32 -0.10
C 0.65 -1.67 -0.03
C 1.58 -0.64 0.08
N 3.00 -0.96 0.16
O 3.32 -2.14 0.12
O 3.79 -0.03 0.27
C 1.18 0.67 0.11
N -0.11 1.02 0.04
H -2.17 2.26 -0.94
H -3.72 1.77 -0.19
H -2.30 2.19 0.82
H -1.46 -2.05 -0.19
H 0.97 -2.70 -0.05
H 1.90 1.47 0.20

17
COc1ccc([N+](=O)[O-])cn1 conformer 2, 4.30 kcal/mol
C 1.60 2.22 -1.52
O 1.95 1.06 -0.79
C 0.96 0.33 -0.27
C -0.40 0.65 -0.41
C -1.33 -0.18 0.18
C -0.87 -1.28 0.88
N -1.81 -2.18 1.52
O -1.36 -3.14 2.14
O -3.00 -1.93 1.40
C 0.50 -1.53 0.97
N 1.40 -0.74 0.40
H 1.01 1.97 -2.40
H 2.54 2.67 -1.84
H 1.05 2.93 -0.90
H -0.72 1.52 -0.96
H -2.39 0.01 0.11
H 0.86 -2.39 1.51

COc1ccc([N+](=O)[O-])nc1:

- 1: C1-O2-C3-C4 -180°; C5-C6-N7-O8 0° | 0.00
- 2: C1-O2-C3-C4 1°; C5-C6-N7-O8 180° | 0.02

17
COc1ccc([N+](=O)[O-])nc1 conformer 1, 0.00 kcal/mol
C -0.36 0.58 -3.00
O -0.01 1.30 -1.82
C 0.02 0.60 -0.66
C 0.35 1.31 0.49
C 0.40 0.65 1.70
C 0.12 -0.71 1.68
N 0.16 -1.47 2.95
O 0.45 -0.82 3.95
O -0.08 -2.65 2.93
N -0.20 -1.41 0.62
C -0.25 -0.77 -0.55
H 0.37 -0.21 -3.20
H -1.36 0.16 -2.92
H -0.33 1.31 -3.80
H 0.56 2.37 0.41
H 0.65 1.14 2.62
H -0.51 -1.37 -1.41

17
COc1ccc([N+](=O)[O-])nc1 conformer 2, 0.02 kcal/mol
C 0.75 -1.81 2.32
O 0.41 -0.44 2.17
C 0.14 -0.01 0.93
C 0.14 -0.80 -0.22
C -0.17 -0.20 -1.43
C -0.47 1.15 -1.42
N -0.80 1.81 -2.70
O -1.07 3.00 -2.68
O -0.79 1.10 -3.70
N -0.48 1.92 -0.35
C -0.18 1.35 0.80
H 0.95 -1.95 3.38
H 1.64 -2.05 1.75
H -0.07 -2.45 2.01
H 0.38 -1.85 -0.18
H -0.18 -0.76 -2.36
H -0.19 1.98 1.69